Distorted molecules, calculated positions (Å) and forces (eV/Å, ±0.009). Atoms in the order of the SMILES, hydrogens last

**C=C[C@@H]1N[C@@H]1C(=O)OC**

Energy above the relaxed shape: 0.790 eV

18
positions, forces
C 1.489 -1.233 1.517 3.417 -2.098 0.113
C 1.411 0.060 1.401 -0.497 3.025 0.309
C 0.212 0.911 1.661 -2.066 -3.393 -2.882
N -1.153 0.304 1.797 0.760 -1.911 1.730
C -0.921 0.941 0.568 1.086 0.653 -1.040
C -0.755 0.013 -0.637 -0.961 0.927 2.727
O -0.831 -1.192 -0.529 0.389 0.671 -0.841
O -0.657 0.761 -1.717 0.572 -0.684 -0.400
C -0.545 -0.040 -2.871 -0.228 0.321 -2.244
H 0.706 -1.855 1.854 -0.768 -0.507 0.115
H 2.538 -1.733 1.424 -2.174 0.844 -0.076
H 2.254 0.711 1.157 0.129 -0.618 -0.029
H 0.327 1.798 2.142 0.431 2.270 1.406
H -1.030 -0.772 1.718 -0.477 2.376 -0.248
H -1.384 1.955 0.357 0.381 -1.548 0.328
H -1.459 -0.631 -2.994 0.302 -0.013 0.025
H 0.333 -0.696 -2.893 -0.256 0.232 0.383
H -0.472 0.674 -3.722 -0.040 -0.550 0.623

Bond to hydrogen, length, relaxed length, force on H away from its neighbour:
C1–H10 1.055 1.081 0.905
C1–H11 1.166 1.079 -2.312
C2–H12 1.093 1.084 -0.262
C3–H13 1.016 1.084 2.697
N4–H14 1.086 1.018 -2.390
C5–H15 1.134 1.080 -1.600
C9–H16 1.095 1.086 -0.248
C9–H17 1.096 1.087 -0.352
C9–H18 1.113 1.083 -0.832

**C=CCCc1cccs1**

Energy above the relaxed shape: 0.243 eV

19
positions, forces
C -0.392 2.763 -1.419 0.749 2.280 -1.717
C -0.348 1.822 -0.533 -0.687 -2.502 2.047
C 0.804 1.534 0.385 -0.631 -0.175 0.823
C 1.371 0.121 0.176 2.171 0.434 0.538
C 0.454 -0.993 0.418 -0.845 0.114 1.200
C -0.136 -1.807 -0.484 -0.929 -0.914 0.715
C -1.090 -2.718 0.099 0.503 0.500 0.888
C -1.189 -2.553 1.461 -0.103 0.103 -0.412
S -0.178 -1.273 2.047 0.076 -0.453 -1.095
H 0.458 3.465 -1.585 -0.774 -0.617 0.185
H -1.267 2.891 -2.031 -0.084 0.125 -0.196
H -1.229 1.137 -0.428 0.819 0.639 -0.072
H 0.491 1.643 1.461 0.150 -0.107 -0.946
H 1.581 2.266 0.216 0.311 0.165 -0.059
H 1.733 0.045 -0.853 -0.010 -0.010 0.037
H 2.294 -0.008 0.842 -1.129 0.263 -0.832
H 0.059 -1.780 -1.522 0.289 0.114 -0.836
H -1.652 -3.461 -0.435 -0.053 -0.082 -0.172
H -1.834 -3.100 2.140 0.180 0.124 -0.097

Bond to hydrogen, length, relaxed length, force on H away from its neighbour:
C1–H10 1.115 1.083 -1.006
C1–H11 1.075 1.081 0.195
C2–H12 1.121 1.084 -1.041
C3–H13 1.126 1.093 -0.956
C3–H14 1.081 1.091 0.345
C4–H15 1.093 1.091 -0.037
C4–H16 1.145 1.091 -1.423
C6–H17 1.057 1.081 0.878
C7–H18 1.074 1.078 0.170
C8–H19 1.085 1.078 -0.230

**C#CCC=C=CN(C)C**

Energy above the relaxed shape: 1.364 eV

20
positions, forces
C -1.677 -3.855 -0.249 3.349 -11.724 0.194
C -1.952 -2.758 -0.290 -2.172 8.997 -0.924
C -2.299 -1.355 -0.403 -0.585 2.295 0.797
C -1.605 -0.528 0.780 -1.217 -1.566 -1.864
C -0.811 0.476 0.583 0.001 0.325 0.063
C -0.056 1.544 0.445 -0.142 -0.139 0.482
N 1.348 1.539 0.425 -2.354 -2.291 1.869
C 1.865 0.182 0.353 4.101 1.919 0.971
C 1.844 2.451 -0.456 4.217 -0.528 -3.900
H -1.315 -4.948 -0.284 -1.002 2.659 0.216
H -3.451 -1.245 -0.309 1.879 -0.045 -0.189
H -1.951 -0.809 -1.326 -0.502 -1.143 0.620
H -1.836 -0.991 1.707 0.043 0.131 1.050
H -0.531 2.513 0.418 0.067 0.174 -0.032
H 3.041 0.330 0.360 -2.207 -0.578 0.201
H 1.668 -0.308 -0.541 -0.755 -0.826 -1.916
H 1.582 -0.457 1.169 -0.257 0.153 0.477
H 1.790 2.160 -1.566 -0.418 0.120 1.057
H 2.953 2.580 -0.357 -0.721 -0.148 0.359
H 1.453 3.393 -0.381 -1.328 2.213 0.469

Bond to hydrogen, length, relaxed length, force on H away from its neighbour:
C1–H10 1.152 1.061 -2.844
C3–H11 1.161 1.091 -1.884
C3–H12 1.127 1.090 -1.216
C4–H13 1.062 1.086 0.850
C6–H14 1.079 1.084 0.128
C8–H15 1.185 1.086 -2.261
C8–H16 1.038 1.098 2.183
C8–H17 1.074 1.089 0.339
C9–H18 1.149 1.097 -1.032
C9–H19 1.121 1.088 -0.699
C9–H20 1.023 1.089 2.581

**O=C(/C=C\[C@@H](O)Cl)OC(F)(F)F**

Energy above the relaxed shape: 8.774 eV

16
positions, forces
O 0.421 -0.332 1.116 2.872 1.960 -0.801
C -0.382 -0.562 0.198 9.747 -0.386 15.140
C -0.644 -0.066 -0.864 -0.196 10.480 -20.977
C 0.116 1.035 -1.669 -3.390 -2.271 2.116
C 1.158 2.019 -1.021 -2.086 -0.714 -1.873
O 1.001 2.244 0.346 1.746 -1.486 -1.394
Cl 2.630 1.275 -1.851 0.808 -0.397 0.900
O -1.199 -1.366 0.505 -10.593 -13.443 3.768
C -1.202 -2.453 1.787 7.004 11.003 4.219
F -2.168 -3.148 1.837 -2.684 -2.574 -0.861
F -1.290 -1.244 2.948 -1.262 -2.928 -2.756
F -0.010 -2.861 2.318 -2.411 -0.997 -2.938
H -1.253 -0.637 -1.633 0.455 0.831 1.484
H -0.315 1.215 -2.801 1.487 -0.432 3.087
H 1.185 2.880 -1.728 -0.596 0.247 1.789
H 1.206 1.365 0.831 -0.905 1.107 -0.904

Bond to hydrogen, length, relaxed length, force on H away from its neighbour:
C3–H13 1.135 1.080 -1.668
C4–H14 1.225 1.083 -3.440
C5–H15 1.114 1.086 -0.959
O6–H16 1.025 0.971 -1.559